Isomers (calculated, gas phase, 298.15 K)

C11H15NO (±2 kJ/mol)

isomer: relative enthalpy (kJ/mol)
- CCC[C@H](Cc1ccccc1)N=O: 218.6
- CC(C)[C@H](Cc1ccccc1)N=O: 217.1
- CC(C)C[C@H](N=O)c1ccccc1: 216.1
- CC[C@H](Cc1ccc(C)cc1)N=O: 208.8
- NC[C@H](Cc1ccccc1)[C@H]1CO1: 138.3
- OC[C@H](CC1CC1)c1ccncc1: 126.9
- OC[C@H](Cc1ccncc1)C1CC1: 124.0
- C=C(C)COCc1ccc(N)cc1: 99.6
- C=C[C@H](CO)Cc1ccc(N)cc1: 73.1
- CC(=O)CNCCc1ccccc1: 44.2
- CC(=O)[C@H](CN)Cc1ccccc1: 15.2
- CCCN(C=O)Cc1ccccc1: 0.0

C4H4F3NO2 (±0.8 kJ/mol)

- CC(=O)O/N=C\C(F)(F)F: 7.7
- CC(=O)O/N=C/C(F)(F)F: 0.0

C10H20N2O2 (±1 kJ/mol)

- CNC1(NC)C[C@H]2[C@H](O1)[C@H](O)C[C@H]2C: 44.6
- CNC1(NC)C[C@H]2[C@H](O1)[C@@H](O)C[C@@H]2C: 44.4
- CNC1(NC)C[C@H]2[C@@H](O1)[C@H](O)C[C@H]2C: 0.7
- CNC1(NC)C[C@H]2[C@@H](O1)[C@H](O)C[C@@H]2C: 0.0

C11H10N2O2 (±3 kJ/mol)

- CC(=O)Nc1cc(-c2ccccc2)no1: 9.6
- NC(=O)c1cc(Cc2ccccc2)no1: 6.7
- NC(=O)c1cc(Cc2ccccc2)on1: 0.0